Conformers of CP(C)c1nncc(OC[C@H]2CC[C@@H]3CCCN[C@]34SCS[C@@H]24)n1, calculated (isolated molecules, atoms numbered as in the SMILES, hydrogens last, ±0.1 kcal/mol):

{"conformer": "1", "shape": "C1-P2-C4-N5 -133°; C7-C8-O9-C10 178°; C8-O9-C10-C11 -175°; O9-C10-C11-C12 64°", "delta_e_kcal_per_mol": 0.00}
{"conformer": "2", "shape": "C1-P2-C4-N5 32°; C7-C8-O9-C10 -179°; C8-O9-C10-C11 -174°; O9-C10-C11-C12 68°", "delta_e_kcal_per_mol": 0.08}
{"conformer": "3", "shape": "C1-P2-C4-N5 -121°; C7-C8-O9-C10 176°; C8-O9-C10-C11 -124°; O9-C10-C11-C12 -49°", "delta_e_kcal_per_mol": 0.57}
{"conformer": "4", "shape": "C1-P2-C4-N5 -140°; C7-C8-O9-C10 178°; C8-O9-C10-C11 80°; O9-C10-C11-C12 66°", "delta_e_kcal_per_mol": 2.98}
{"conformer": "5", "shape": "C1-P2-C4-N5 29°; C7-C8-O9-C10 179°; C8-O9-C10-C11 -179°; O9-C10-C11-C12 68°", "delta_e_kcal_per_mol": 3.25}